**Computed electron affinities of radicals (isolated molecules, 298.15 K, ±0.6 kcal/mol)**

radical: anion, electron affinity (kcal/mol)
CSc1cccc(C(=O)OCC[NH])c1: CSc1cccc(C(=O)OCC[NH-])c1, 26.6